# Conformers of NCNC(=O)O, calculated (gas phase, atoms numbered as in the SMILES, hydrogens last, ±0.4 kJ/mol)

{"conformer": "1", "shape": "H7-N1-C2-N3 -57°; N1-C2-N3-C4 -67°; C2-N3-C4-O5 -6°; N3-C4-O6-H12 180°", "delta_e_kj_per_mol": 0.0}
{"conformer": "2", "shape": "H7-N1-C2-N3 -76°; N1-C2-N3-C4 75°; C2-N3-C4-O5 12°; N3-C4-O6-H12 -179°", "delta_e_kj_per_mol": 5.2}
{"conformer": "3", "shape": "H7-N1-C2-N3 62°; N1-C2-N3-C4 -71°; C2-N3-C4-O5 172°; N3-C4-O6-H12 -178°", "delta_e_kj_per_mol": 6.6}
{"conformer": "4", "shape": "H7-N1-C2-N3 171°; N1-C2-N3-C4 -66°; C2-N3-C4-O5 -154°; N3-C4-O6-H12 10°; hydrogen bond O6-H···N1 1.84 Å", "delta_e_kj_per_mol": 16.7}
{"conformer": "5", "shape": "H7-N1-C2-N3 79°; N1-C2-N3-C4 -172°; C2-N3-C4-O5 8°; N3-C4-O6-H12 -11°", "delta_e_kj_per_mol": 36.7}